# Geometry (calculated, isolated molecules, Å, at the energy minimum)

33
C13H17NO2
C -1.702 1.305 1.446
H 1.698 -2.729 -1.906
H -3.236 1.500 3.518
H 2.531 -1.183 -0.683
H -0.861 -1.584 0.406
C -0.077 -2.579 -3.080
H -2.409 2.703 4.313
C 1.655 -0.532 -0.617
C 2.052 0.872 -0.941
H -1.163 -3.286 1.066
C -0.682 1.226 0.510
H 1.258 -0.600 0.398
H -0.445 3.766 3.399
O 0.566 -1.906 -4.139
C -1.625 2.208 2.508
C 0.665 -2.383 -1.769
H 0.159 -4.244 -0.726
H 1.357 3.623 1.735
H 2.833 0.991 -1.681
H 0.699 -1.004 -3.834
C 0.502 2.964 1.652
C 0.451 2.040 0.604
H -0.774 0.545 -0.326
C 0.020 -3.169 -0.666
O 0.677 -0.982 -1.558
C 1.546 1.975 -0.372
N -2.676 2.329 3.418
H -2.578 0.677 1.343
H -0.104 -3.636 -3.338
H 1.987 2.927 -0.647
C -0.510 3.045 2.595
H -1.105 -2.227 -2.948
C -0.709 -2.651 0.319

Structure: C=C[C@@H](CO)OC/C=C\c1ccc(N)cc1

31
C13H16O2
C 3.231 -1.420 3.350
C 2.298 -1.354 1.132
H -1.497 -1.503 -3.259
H 3.610 -2.895 1.837
H -0.296 1.820 1.553
C 3.096 -1.977 2.084
C -3.058 0.388 -1.959
H 2.677 0.213 4.630
H 0.886 0.009 -0.607
H 3.852 -1.899 4.093
O 0.340 -0.672 -3.110
C -3.942 -0.147 -1.119
H -3.623 -0.795 -0.313
H -0.698 3.036 -0.672
C 2.567 -0.233 3.652
C 1.770 0.386 2.700
H -2.032 1.994 -0.198
H -3.387 1.046 -2.757
H 1.276 1.316 2.947
C -1.063 -0.512 -3.150
H -1.364 0.096 -4.009
C 0.769 0.428 0.386
H 2.192 -1.789 0.146
C -1.585 0.138 -1.882
H -1.359 -0.503 -1.024
C 1.615 -0.171 1.426
H -5.001 0.043 -1.215
O -0.858 1.362 -1.773
C -0.132 1.398 0.567
H 0.699 0.204 -2.942
C -0.984 1.994 -0.515

Structure: C=C[C@@H](CO)OC/C=C/c1ccccc1

31
C13H16O2
C -1.785 0.740 -1.210
H 2.841 -0.827 0.766
H 2.824 -0.478 -3.655
C -0.356 -0.790 -2.527
C -0.432 -0.557 1.922
H -2.940 1.375 0.401
C -1.933 1.258 0.016
C 0.839 -1.127 -3.148
H 0.948 -2.096 -3.614
H -2.682 0.452 -1.748
H 1.267 -1.132 -0.152
H -0.548 -2.383 3.045
C 1.893 -0.218 -3.171
H -0.843 0.099 4.306
H 2.541 1.751 -2.617
C 1.065 -0.536 1.863
O -0.575 -0.824 4.329
H 1.568 -0.242 2.776
C 1.760 -0.848 0.770
H -1.174 -1.498 -2.510
C -0.514 0.450 -1.899
H 0.415 2.348 -1.522
C 1.735 1.032 -2.583
C 0.540 1.365 -1.955
C -0.846 1.595 0.991
O -0.949 0.760 2.140
C -0.959 -1.377 3.086
H -2.049 -1.438 3.007
H 0.145 1.496 0.549
H -0.835 -0.964 0.987
H -0.962 2.615 1.358

Structure: C=C[C@@H](CO)OC/C=C\c1ccccc1

27
C9H13F3O2
H -2.798 -0.163 1.056
H -1.009 -0.630 -1.728
H -0.746 -0.928 2.639
C -2.051 0.458 0.572
H -1.681 2.143 -0.634
C 1.542 -0.029 -2.489
H 1.879 -1.335 -0.908
O 1.174 -0.283 2.230
C -0.631 0.003 0.719
C -0.280 -1.278 -1.237
C -2.416 1.528 -0.131
H 2.686 -0.604 3.530
H -0.500 0.834 2.687
C 1.134 -0.876 -1.546
F 1.303 1.369 -4.341
H 1.139 -1.334 4.014
F -0.162 1.581 -2.775
H 1.381 0.421 4.168
H -0.449 -2.297 -1.583
C -0.217 -0.090 2.168
C 0.615 0.691 -3.417
C 1.610 -0.458 3.557
H 2.588 0.192 -2.636
O -0.482 -1.302 0.162
F -0.215 -0.136 -4.069
H -3.453 1.816 -0.222
H 0.039 0.706 0.213

Structure: C=C[C@@H](COC)OC/C=C\C(F)(F)F

34
C12H20O2
C -1.346 4.317 -0.712
H 0.604 -4.679 -2.569
H 2.674 0.638 1.603
H -1.055 5.341 -0.498
H 1.294 0.222 2.609
C 0.956 -2.562 -0.989
H -0.993 -2.154 -1.879
C 1.035 -1.240 -0.317
H -2.229 2.014 0.170
H 1.444 -1.755 -2.958
C 1.546 -1.029 0.896
H 1.369 -3.342 -0.346
C -0.475 1.307 1.172
H 0.646 -0.390 -0.872
H -1.029 -3.666 -0.948
C 1.634 0.309 1.571
C -1.372 1.060 3.483
H -1.575 1.443 4.472
H -0.445 2.813 2.772
C 1.528 -2.702 -2.424
H -2.439 4.252 -0.740
C -0.765 1.801 2.558
C 0.348 -3.638 -2.760
H -0.953 4.028 -1.692
C -0.409 -3.020 -1.566
H -0.801 1.817 -0.875
H -0.103 -3.558 -3.746
C -1.143 2.154 0.111
H 2.542 -3.082 -2.529
H -0.857 0.285 1.066
H -1.687 0.046 3.267
O 0.922 1.329 0.903
O -0.813 3.507 0.307
H 1.950 -1.866 1.458

Structure: C=C[C@@H](COC)OC/C=C/C1CCC1

32
C11H18O3
H 1.072 -0.452 3.483
H 2.615 -1.198 -0.818
H -1.623 1.969 4.423
C -2.722 1.270 -2.607
C -0.769 0.561 3.059
H -1.309 -0.970 -2.718
H -0.366 -1.442 3.549
H 1.132 -0.626 -3.682
H -3.263 1.151 -1.663
C 1.786 -1.769 -0.385
H 2.379 1.579 -1.950
H 0.137 1.770 4.557
H 2.456 -1.232 1.648
H -0.513 -1.215 0.937
C -0.810 1.251 4.398
H -0.918 0.524 5.203
O -1.339 1.078 -2.424
H -2.863 2.282 -2.976
O 0.631 -1.640 -1.186
C 0.418 -0.299 -1.631
H 2.069 -2.822 -0.421
C 1.290 -0.001 -2.809
H 0.633 0.406 -0.822
C 0.133 -0.659 2.966
O -1.422 0.949 2.117
C -1.059 -0.218 -1.959
C 2.222 0.948 -2.816
C 1.564 -1.343 1.039
H -1.636 -0.439 -1.054
H 2.838 1.133 -3.684
C 0.363 -1.106 1.562
H -3.127 0.561 -3.336

Structure: C=C[C@@H](COC)OC/C=C/CC(C)=O